**Computed bond dissociation enthalpies (gas phase, 298.15 K, machine-learned potential, ±1.8 kJ/mol)**

CC(F)S(C)(=O)=O:

bond	radicals formed	bond dissociation enthalpy (kJ/mol)
C-S	C[CH]F + C[S](=O)=O	286
C-S	CC(F)[S](=O)=O + methyl radical, [CH3]	304
C-C	methyl radical, [CH3] + CS(=O)(=O)[CH]F	399
C-H	C[C](F)S(C)(=O)=O + hydrogen atom, [H]	415
C-H	[CH2]C(F)S(C)(=O)=O + hydrogen atom, [H]	431
C-H	[CH2]S(=O)(=O)C(C)F + hydrogen atom, [H]	439
C-F	C[CH]S(C)(=O)=O + fluorine atom, [F]	463

CC(F)S(C)=O:

bond	radicals formed	bond dissociation enthalpy (kJ/mol)
C-S	C[CH]F + C[S]=O	218
C-S	CC(F)[S]=O + methyl radical, [CH3]	233
C-C	methyl radical, [CH3] + CS(=O)[CH]F	394
C-H	C[C](F)S(C)=O + hydrogen atom, [H]	411
C-H	[CH2]S(=O)C(C)F + hydrogen atom, [H]	425
C-H	[CH2]C(F)S(C)=O + hydrogen atom, [H]	427
C-F	C[CH]S(C)=O + fluorine atom, [F]	460

CC(F)[SiH3]:

bond	radicals formed	bond dissociation enthalpy (kJ/mol)
C-Si	C[CH]F + [SiH3]	333
C-C	methyl radical, [CH3] + F[CH][SiH3]	360
C-H	C[C](F)[SiH3] + hydrogen atom, [H]	385
Si-H	CC(F)[SiH2] + hydrogen atom, [H]	388
C-H	[CH2]C(F)[SiH3] + hydrogen atom, [H]	420
C-F	C[CH][SiH3] + fluorine atom, [F]	443

CC(F)c1ccncc1:

bond	radicals formed	bond dissociation enthalpy (kJ/mol)
C-C	methyl radical, [CH3] + F[CH]c1ccncc1	338
C-H	C[C](F)c1ccncc1 + hydrogen atom, [H]	363
C-F	C[CH]c1ccncc1 + fluorine atom, [F]	427
C-C	C[CH]F + [c]1ccncc1	428
C-H	[CH2]C(F)c1ccncc1 + hydrogen atom, [H]	434
C-H	CC(F)c1c[c]ncc1 + hydrogen atom, [H]	449
C-H	CC(F)c1[c]cncc1 + hydrogen atom, [H]	473

CCC(F)CCOC:

bond	radicals formed	bond dissociation enthalpy (kJ/mol)
C-O	CCC(F)CC[O] + methyl radical, [CH3]	351
C-O	[CH2]CC(F)CC + methoxy radical, C[O]	362
C-C	[CH2]C(F)CC + [CH2]OC	370
C-C	methyl radical, [CH3] + [CH2]C(F)CCOC	381
C-C	ethyl radical, [CH2]C + COCC[CH]F	385
C-C	CC[CH]F + [CH2]COC	389
C-H	CCC(F)C[CH]OC + hydrogen atom, [H]	401
C-H	[CH2]OCCC(F)CC + hydrogen atom, [H]	403
C-H	CC[C](F)CCOC + hydrogen atom, [H]	414
C-H	C[CH]C(F)CCOC + hydrogen atom, [H]	417
C-H	[CH2]CC(F)CCOC + hydrogen atom, [H]	426
C-H	CCC(F)[CH]COC + hydrogen atom, [H]	426
C-F	CC[CH]CCOC + fluorine atom, [F]	486

CCC(F)COC:

bond	radicals formed	bond dissociation enthalpy (kJ/mol)
C-O	CCC(F)C[O] + methyl radical, [CH3]	350
C-O	[CH2]C(F)CC + methoxy radical, C[O]	359
C-C	CC[CH]F + [CH2]OC	367
C-C	methyl radical, [CH3] + [CH2]C(F)COC	381
C-C	ethyl radical, [CH2]C + COC[CH]F	384
C-H	CCC(F)[CH]OC + hydrogen atom, [H]	396
C-H	[CH2]OCC(F)CC + hydrogen atom, [H]	405
C-H	CC[C](F)COC + hydrogen atom, [H]	413
C-H	C[CH]C(F)COC + hydrogen atom, [H]	419
C-H	[CH2]CC(F)COC + hydrogen atom, [H]	426
C-F	CC[CH]COC + fluorine atom, [F]	481

CCC(F)OC:

bond	radicals formed	bond dissociation enthalpy (kJ/mol)
C-O	CCC([O])F + methyl radical, [CH3]	349
C-C	methyl radical, [CH3] + [CH2]C(F)OC	385
C-C	ethyl radical, [CH2]C + CO[CH]F	387
C-O	CC[CH]F + methoxy radical, C[O]	400
C-H	[CH2]OC(F)CC + hydrogen atom, [H]	410
C-H	CC[C](F)OC + hydrogen atom, [H]	413
C-H	C[CH]C(F)OC + hydrogen atom, [H]	421
C-H	[CH2]CC(F)OC + hydrogen atom, [H]	425
C-F	CC[CH]OC + fluorine atom, [F]	497

CCCC(F)C(=O)O:

bond	radicals formed	bond dissociation enthalpy (kJ/mol)
C-C	[CH2]CC + O=C(O)[CH]F	357
C-C	CCC[CH]F + O=[C]O	375
C-C	methyl radical, [CH3] + [CH2]CC(F)C(=O)O	377
C-H	CCC[C](F)C(=O)O + hydrogen atom, [H]	379
C-C	ethyl radical, [CH2]C + [CH2]C(F)C(=O)O	380
C-H	C[CH]CC(F)C(=O)O + hydrogen atom, [H]	415
C-H	CC[CH]C(F)C(=O)O + hydrogen atom, [H]	420
C-H	[CH2]CCC(F)C(=O)O + hydrogen atom, [H]	425
C-F	CCC[CH]C(=O)O + fluorine atom, [F]	435
C-O	CCCC(F)[C]=O + hydroxyl radical, [OH]	453
O-H	CCCC(F)C([O])=O + hydrogen atom, [H]	462